Distorted molecules, calculated positions (bohr), displacements from the relaxed shape (bohr), forces (hartree/bohr, ±0.00018) and work on the way back, half of force times distance (hartree). Atoms in the order of the SMILES, hydrogens last

C=C(C)/C=C\C=C\c1ccc(F)cc1

atom x y z dx dy dz Fx Fy Fz work
C1 7.904 -1.609 5.190 0.118 -0.262 0.251 -0.1548 0.0337 -0.0814 0.0238
C2 5.359 -1.048 3.625 -0.304 -0.112 0.021 0.1330 0.0464 0.1134 0.0216
C3 3.810 1.274 4.174 -0.225 -0.040 -0.013 0.0638 0.0075 0.0569 0.0077
C4 4.924 -2.662 1.775 -0.095 0.069 0.165 0.0668 -0.1360 -0.0674 0.0134
C5 3.341 -3.012 -0.084 0.297 -0.193 -0.072 -0.1011 0.1791 0.0409 0.0338
C6 0.965 -1.099 -0.705 0.060 0.040 -0.421 0.2803 0.0547 0.3042 0.0545
C7 -0.713 -1.335 -2.098 0.187 0.230 -0.071 -0.1985 -0.0960 -0.2145 0.0220
C8 -3.047 -0.143 -2.479 0.104 -0.113 0.001 -0.0556 0.1262 0.0621 0.0100
C9 -4.005 2.300 -1.116 -0.220 0.221 -0.106 0.1433 -0.0734 0.0196 0.0249
C10 -5.984 3.674 -1.796 -0.036 0.201 -0.298 0.0009 0.0434 0.0617 0.0048
C11 -7.301 2.724 -3.688 0.191 -0.023 -0.206 -0.1258 -0.0050 -0.0537 0.0064
F12 -9.957 3.881 -3.913 -0.366 -0.211 0.041 0.0678 -0.0264 -0.0050 0.0097
C13 -6.813 0.492 -5.039 0.130 -0.192 -0.054 -0.0957 0.0772 0.0116 0.0139
C14 -4.811 -0.698 -4.161 -0.043 -0.006 0.302 0.0530 -0.1340 -0.1133 0.0178
H15 8.658 -0.124 6.093 0.299 -0.039 -0.346 0.0215 0.0493 0.0425 0.0051
H16 9.041 -2.972 4.512 0.061 -0.014 -0.037 0.0319 -0.0515 -0.0193 -0.0017
H17 4.645 2.227 5.983 -0.212 -0.171 0.254 -0.0201 -0.0199 -0.0288 -0.0002
H18 3.733 2.766 2.846 -0.130 0.211 0.295 0.0026 0.0066 -0.0235 0.0029
H19 2.050 0.531 4.509 -0.088 -0.205 -0.237 -0.0493 -0.0038 0.0165 -0.0006
H20 6.543 -4.477 1.329 0.163 -0.226 -0.092 -0.0406 0.0534 0.0298 0.0107
H21 3.172 -4.333 -1.221 0.133 0.067 0.098 0.0046 -0.1330 -0.1034 0.0092
H22 1.018 0.475 1.261 0.260 -0.012 0.327 -0.0127 -0.0411 -0.0752 0.0137
H23 -0.588 -3.051 -3.433 0.112 0.157 -0.191 -0.0002 0.0219 0.0132 -0.0004
H24 -2.469 2.916 0.303 0.118 0.275 -0.244 -0.0368 -0.0027 -0.0161 0.0006
H25 -6.505 5.184 -0.420 -0.054 0.088 -0.051 -0.0032 -0.0081 -0.0275 -0.0004
H26 -8.383 -0.196 -6.283 -0.188 -0.373 0.230 0.0282 0.0041 0.0092 0.0024
H27 -4.365 -2.371 -5.704 -0.053 -0.055 -0.086 -0.0035 0.0272 0.0475 0.0027

Sum of the work: 0.3084 hartree. Energy above the relaxed shape: 0.3305 hartree

[SiH3]Cc1ccccc1

atom x y z dx dy dz Fx Fy Fz work
Si1 -3.291 0.779 3.846 0.000 0.000 0.000 -0.0001 0.0001 0.0000 0.0000
C2 0.016 -0.378 3.284 0.000 0.000 0.000 0.0003 -0.0001 0.0002 0.0000
C3 0.668 -0.306 0.520 0.000 0.000 0.000 -0.0011 -0.0020 0.0022 0.0000
C4 0.170 -2.376 -1.038 0.000 0.000 0.000 -0.0196 -0.0406 0.0187 0.0000
C5 0.713 -2.289 -3.607 0.000 0.000 0.000 -0.0006 -0.0021 0.0005 0.0000
C6 1.763 -0.123 -4.664 0.000 0.000 0.000 -0.0004 -0.0004 0.0001 0.0000
C7 2.253 1.953 -3.133 0.000 0.000 0.000 0.0003 0.0005 0.0001 0.0000
C8 1.705 1.862 -0.565 0.000 0.000 0.000 0.0002 0.0001 -0.0005 0.0000
H9 -3.916 0.696 6.568 0.000 0.000 0.000 0.0001 0.0000 -0.0001 0.0000
H10 -5.097 -0.824 2.452 0.000 0.000 0.000 0.0000 -0.0001 -0.0001 0.0000
H11 -3.520 3.408 2.939 0.000 0.000 0.000 -0.0001 -0.0001 0.0000 0.0000
H12 1.319 0.800 4.365 0.000 0.000 0.000 0.0000 0.0001 0.0000 0.0000
H13 0.184 -2.298 4.018 0.000 0.000 0.000 -0.0001 0.0003 -0.0003 0.0000
H14 -0.727 -4.238 -0.146 -0.082 -0.170 0.083 0.0214 0.0444 -0.0211 0.0055
H15 0.324 -3.916 -4.780 0.000 0.000 0.000 0.0001 0.0002 0.0000 0.0000
H16 2.194 -0.058 -6.659 0.000 0.000 0.000 -0.0001 -0.0001 0.0002 0.0000
H17 3.068 3.646 -3.935 0.000 0.000 0.000 0.0000 0.0000 0.0000 0.0000
H18 2.094 3.489 0.615 0.000 0.000 0.000 -0.0001 -0.0004 -0.0001 0.0000

Sum of the work: 0.0055 hartree. Energy above the relaxed shape: 0.0061 hartree

O=C(CC1CC1)OCc1ccc(C(F)(F)F)cc1

atom x y z dx dy dz Fx Fy Fz work
O1 3.270 -0.561 3.996 0.076 0.021 -0.071 -0.0413 -0.0130 0.0037 0.0018
C2 1.140 -1.436 4.251 0.046 0.004 -0.016 -0.0012 0.0079 0.0044 0.0000
C3 0.411 -4.240 4.360 -0.020 -0.039 0.058 0.0166 0.0253 -0.0242 0.0014
C4 -0.850 -4.909 1.881 -0.016 0.009 0.037 0.0051 0.0006 0.0011 0.0000
C5 -0.328 -7.423 0.760 -0.004 0.041 0.050 -0.0088 -0.0176 -0.0136 0.0007
C6 0.740 -5.120 -0.469 -0.026 0.006 0.020 0.0011 0.0059 -0.0006 0.0000
O7 -1.084 -0.001 4.430 -0.077 -0.002 0.040 0.0395 0.0001 -0.0106 0.0017
C8 -0.612 2.686 3.943 0.000 0.022 -0.038 -0.0086 -0.0078 0.0171 0.0004
C9 -0.375 3.245 1.193 0.036 0.032 -0.013 -0.0303 -0.0057 0.0061 0.0007
C10 -2.586 3.229 -0.313 0.001 -0.004 -0.030 -0.0063 0.0040 0.0244 0.0004
C11 -2.424 3.686 -2.829 0.010 0.027 0.034 -0.0240 -0.0057 -0.0310 0.0007
C12 -0.034 4.064 -3.973 0.048 -0.017 -0.006 -0.0481 0.0011 -0.0081 0.0011
C13 0.055 4.423 -6.742 -0.027 -0.033 0.030 -0.0082 0.0049 -0.0272 0.0004
F14 -1.913 5.820 -7.677 -0.026 0.053 -0.013 0.0096 -0.0162 0.0119 0.0006
F15 2.113 5.642 -7.435 -0.065 -0.049 0.013 0.0147 0.0070 -0.0037 0.0007
F16 0.080 2.213 -8.039 -0.020 -0.029 -0.031 -0.0064 0.0076 0.0085 0.0002
C17 2.059 4.139 -2.550 -0.039 0.067 -0.043 0.0545 -0.0028 0.0252 0.0017
C18 1.890 3.703 0.098 -0.037 0.069 0.020 0.0279 -0.0001 -0.0155 0.0007
H19 -0.837 -4.560 5.901 -0.022 0.033 0.007 -0.0083 -0.0040 0.0146 -0.0001
H20 2.169 -5.271 4.534 -0.012 -0.018 -0.007 0.0013 -0.0045 0.0041 0.0000
H21 -2.695 -4.146 1.591 0.017 0.010 0.000 -0.0090 0.0032 0.0019 0.0001
H22 0.953 -8.696 1.701 -0.006 0.002 -0.010 0.0008 0.0005 0.0029 0.0000
H23 -1.836 -8.376 -0.284 0.017 0.033 -0.035 0.0050 0.0036 0.0071 0.0000
H24 2.721 -4.743 -0.262 -0.050 0.052 0.012 0.0057 -0.0001 0.0004 0.0001
H25 -0.053 -4.521 -2.255 -0.027 -0.028 0.002 -0.0006 0.0004 0.0026 0.0000
H26 1.034 3.255 5.010 -0.042 -0.010 0.025 0.0067 0.0001 -0.0013 0.0002
H27 -2.229 3.600 4.834 0.042 0.042 0.039 -0.0013 0.0005 -0.0064 0.0001
H28 -4.452 2.994 0.583 -0.044 0.085 -0.004 0.0127 -0.0014 -0.0052 0.0003
H29 -4.241 3.646 -3.959 -0.121 -0.043 0.055 0.0293 0.0032 0.0107 0.0015
H30 3.974 4.420 -3.408 0.062 0.015 -0.029 -0.0232 -0.0017 0.0086 0.0009
H31 3.583 3.541 1.273 -0.034 -0.044 0.049 -0.0049 0.0048 -0.0078 0.0002

Sum of the work: 0.0166 hartree. Energy above the relaxed shape: 0.0168 hartree

CO/C(C)=N/COC(C)=O

atom x y z dx dy dz Fx Fy Fz work
C1 -4.162 3.706 -1.622 0.018 -0.009 0.005 -0.0056 -0.0068 0.0183 0.0000
O2 -4.249 2.427 0.774 -0.065 0.039 0.054 0.0160 -0.0173 -0.0154 0.0013
C3 -2.780 0.292 0.814 -0.028 -0.001 0.006 -0.0151 0.0205 0.0208 -0.0003
C4 -2.824 -0.830 3.375 0.026 0.074 0.001 -0.0324 -0.0428 -0.0014 0.0020
N5 -1.593 -0.418 -1.109 -0.046 -0.005 0.039 0.0085 -0.0040 -0.0202 0.0006
C6 -0.034 -2.630 -0.995 -0.017 0.010 -0.002 -0.0025 0.0080 -0.0197 -0.0001
O7 2.498 -2.013 -1.748 -0.008 0.041 0.042 -0.0289 -0.0116 -0.0279 0.0007
C8 3.847 -0.892 -0.038 -0.093 -0.005 0.006 0.0711 0.0103 -0.0155 0.0034
C9 6.471 -0.195 -1.173 0.018 -0.040 -0.051 -0.0146 0.0184 0.0261 0.0012
O10 3.330 -0.555 2.115 0.071 -0.061 0.021 -0.0199 0.0057 0.0315 0.0005
H11 -5.363 5.273 -1.350 0.042 -0.059 -0.014 -0.0095 0.0209 0.0013 0.0008
H12 -2.277 4.223 -2.078 -0.003 -0.092 0.030 0.0153 0.0063 -0.0028 0.0004
H13 -4.899 2.573 -3.101 -0.006 0.060 0.033 -0.0056 -0.0144 -0.0121 0.0006
H14 -3.792 -2.765 3.307 -0.027 -0.022 0.023 0.0127 0.0248 -0.0013 0.0005
H15 -3.933 0.260 4.675 -0.018 -0.043 0.029 -0.0015 0.0090 0.0034 0.0001
H16 -0.985 -1.170 4.082 -0.047 -0.022 -0.010 0.0203 0.0007 0.0064 0.0005
H17 -0.671 -4.040 -2.344 -0.003 -0.025 0.028 0.0000 0.0032 -0.0033 0.0001
H18 0.136 -3.479 0.780 0.058 0.015 -0.097 -0.0026 -0.0119 0.0316 0.0017
H19 6.150 1.283 -2.591 -0.020 -0.021 -0.048 0.0044 -0.0034 0.0039 0.0001
H20 7.722 0.501 0.394 0.064 -0.052 0.019 -0.0140 -0.0062 -0.0181 0.0005
H21 7.292 -1.807 -2.074 -0.029 -0.037 -0.027 0.0039 -0.0093 -0.0057 -0.0002

Sum of the work: 0.0143 hartree. Energy above the relaxed shape: 0.0144 hartree

CCOC(=O)/C=C/C1CC1

atom x y z dx dy dz Fx Fy Fz work
C1 -4.930 4.234 -2.575 0.000 0.000 0.000 -0.0004 0.0074 0.0183 0.0000
C2 -4.993 3.135 0.122 -0.003 0.113 0.121 -0.0046 -0.0802 -0.0870 0.0098
O3 -2.722 1.550 0.247 0.000 0.000 0.000 -0.0079 0.0121 0.0093 0.0000
C4 -2.466 0.350 2.475 0.000 0.000 0.000 0.0014 -0.0005 -0.0011 0.0000
O5 -4.010 0.493 4.153 0.000 0.000 0.000 0.0005 0.0003 0.0010 0.0000
C6 -0.127 -1.143 2.658 0.000 0.000 0.000 -0.0002 -0.0011 0.0006 0.0000
C7 1.575 -1.331 0.799 0.000 0.000 0.000 0.0001 0.0004 -0.0001 0.0000
C8 3.906 -2.813 0.956 0.000 0.000 0.000 0.0002 -0.0007 0.0005 0.0000
C9 6.226 -1.848 -0.403 0.000 0.000 0.000 -0.0002 0.0004 -0.0002 0.0000
C10 4.858 -4.101 -1.411 0.000 0.000 0.000 0.0004 -0.0002 0.0006 0.0000
H11 -4.865 2.806 -4.052 0.000 0.000 0.000 -0.0003 -0.0032 0.0051 0.0000
H12 -3.284 5.452 -2.769 0.000 0.000 0.000 -0.0001 0.0007 -0.0018 0.0000
H13 -6.619 5.376 -2.845 0.000 0.000 0.000 -0.0002 0.0012 -0.0017 0.0000
H14 -6.615 1.782 0.236 0.000 0.000 0.000 0.0106 0.0161 0.0059 0.0000
H15 -5.042 4.418 1.511 0.000 0.000 0.000 0.0009 0.0470 0.0518 0.0000
H16 0.120 -2.105 4.444 0.000 0.000 0.000 0.0001 0.0000 -0.0003 0.0000
H17 1.233 -0.328 -0.955 0.000 0.000 0.000 0.0000 0.0000 0.0000 0.0000
H18 4.224 -3.794 2.720 0.000 0.000 0.000 -0.0002 0.0002 -0.0004 0.0000
H19 6.038 -0.083 -1.410 0.000 0.000 0.000 0.0001 -0.0001 0.0001 0.0000
H20 8.025 -2.138 0.509 0.000 0.000 0.000 0.0001 0.0000 0.0000 0.0000
H21 3.741 -3.868 -3.101 0.000 0.000 0.000 -0.0002 0.0001 -0.0004 0.0000
H22 5.721 -5.934 -1.189 0.000 0.000 0.000 -0.0002 0.0001 0.0000 0.0000

Sum of the work: 0.0098 hartree. Energy above the relaxed shape: 0.0092 hartree